# Electron affinities of radicals (calculated, gas phase, 298.15 K, ±0.02 eV)

radical	anion	electron affinity (eV)
N#C[CH]C(=O)CC(=O)O	N#C[CH-]C(=O)CC(=O)O	3.731
N#CCC(=O)[CH]C(=O)O	N#CCC(=O)[CH-]C(=O)O	3.798
N#CCC(=O)CC([O])=O	N#CCC(=O)CC(=O)[O-]	4.335
C1C[N]C2CC2C1	C1C[N-]C2CC2C1	0.621
CC(C)C1C[C](C(C)(C)C)C(=O)O1	CC(C)C1C[C-](C(C)(C)C)C(=O)O1	1.704